# Acidities, calculated (gas phase, 298.15 K, ±0.5 kcal/mol)

## NCC(=O)OCCO

ion formed       atom  deprotonation enthalpy (kcal/mol)
N[CH-]C(=O)OCCO  C     360.1
NCC(=O)OCC[O-]   O     369.5
[NH-]CC(=O)OCCO  N     374.9

## NCC(=O)OCCc1ccccc1

ion formed              atom  deprotonation enthalpy (kcal/mol)
N[CH-]C(=O)OCCc1ccccc1  C     367.1
[NH-]CC(=O)OCCc1ccccc1  N     384.4

## NCC(=O)OCCl

ion formed       atom  deprotonation enthalpy (kcal/mol)
N[CH-]C(=O)OCCl  C     359.7
[NH-]CC(=O)OCCl  N     381.6

## NCC(=O)OCF

ion formed      atom  deprotonation enthalpy (kcal/mol)
N[CH-]C(=O)OCF  C     362.3
[NH-]CC(=O)OCF  N     381.7

## NCC(=O)OCS

ion formed      atom  deprotonation enthalpy (kcal/mol)
NCC(=O)OC[S-]   S     344.3
N[CH-]C(=O)OCS  C     363.8

## NCC(=O)OCc1ccccc1

ion formed             atom  deprotonation enthalpy (kcal/mol)
N[CH-]C(=O)OCc1ccccc1  C     367.8
[NH-]CC(=O)OCc1ccccc1  N     384.9

## NCC(=O)OCc1ccco1

ion formed            atom  deprotonation enthalpy (kcal/mol)
N[CH-]C(=O)OCc1ccco1  C     368.0
[NH-]CC(=O)OCc1ccco1  N     388.0

## NCCC(=O)OCC(=O)O

ion formed            atom  deprotonation enthalpy (kcal/mol)
NCCC(=O)OCC(=O)[O-]   O     333.0
NC[CH-]C(=O)OCC(=O)O  C     348.3
NCCC(=O)O[CH-]C(=O)O  C     362.4

## NCCC(=O)OCC(N)=O

ion formed            atom  deprotonation enthalpy (kcal/mol)
[NH-]C(=O)COC(=O)CCN  N     357.9
NC[CH-]C(=O)OCC(N)=O  C     359.0
NCCC(=O)O[CH-]C(N)=O  C     369.3

## NCCC(=O)OCC1CC1

ion formed           atom  deprotonation enthalpy (kcal/mol)
NC[CH-]C(=O)OCC1CC1  C     368.5
[NH-]CCC(=O)OCC1CC1  N     391.6

## NCCC(=O)OCC=O

ion formed         atom  deprotonation enthalpy (kcal/mol)
NCCC(=O)O[CH-]C=O  C     352.6
NC[CH-]C(=O)OCC=O  C     357.9
[NH-]CCC(=O)OCC=O  N     383.8

## NCCC(=O)OCCO

ion formed        atom  deprotonation enthalpy (kcal/mol)
NC[CH-]C(=O)OCCO  C     358.6
NCCC(=O)OCC[O-]   O     371.1
[NH-]CCC(=O)OCCO  N     389.0